Reaction enthalpies from bond strengths (computed, gas phase, 298.15 K, bond dissociation enthalpies in kcal/mol, ±0.4 kcal/mol)

Oc1nnsn1 + N -> Nc1nnsn1 + O; broken C-O in Oc1nnsn1 119.0, N-H in N 107.2; formed C-N in Nc1nnsn1 114.1, O-H in O 118.6; ΔH 226.2 - 232.7 = -6.5 kcal/mol

COC(C)(C)OC + F -> CF + COC(C)(C)O; broken C-O in COC(C)(C)OC 83.5, F-H in F 136.3; formed C-F in CF 110.3, O-H in COC(C)(C)O 106.8; ΔH 219.8 - 217.1 = 2.7 kcal/mol